Bond dissociation enthalpies, calculated (gas phase, 298.15 K, some bonds left out, ±2 kJ/mol):

**O=[N+]([O-])C1CN(Br)CCO1**

bond: radicals formed | bond dissociation enthalpy (kJ/mol)
- C-H: O=[N+]([O-])C1CN(Br)C[CH]O1 + [H] | 402.4
- C-N: O=[N+][O-] + BrN1C[CH]OCC1 | 234.0
- Br-N: O=[N+]([O-])C1C[N]CCO1 + [Br] | 188.5

**C#CC1C=CCCC1[SiH3]**

- C-H: [C]#CC1C=CCCC1[SiH3] + [H] | 556.7
- C-H: C#CC1[C]=CCCC1[SiH3] + [H] | 460.9
- C-H: C#CC1C=[C]CCC1[SiH3] + [H] | 456.4
- C-C: [C]#C + [SiH3]C1[CH]C=CCC1 | 444.9
- C-H: C#CC1C=CC[CH]C1[SiH3] + [H] | 408.2
- C-H: C#CC1C=CCC[C]1[SiH3] + [H] | 398.9
- Si-H: C#CC1C=CCCC1[SiH2] + [H] | 387.2
- C-H: C#CC1C=C[CH]CC1[SiH3] + [H] | 352.8
- C-Si: C#CC1[CH]CCC=C1 + [SiH3] | 351.2
- C-H: C#C[C]1C=CCCC1[SiH3] + [H] | 309.3

**Fc1cc(Cl)no1**

- C-F: [F] + Clc1c[c]on1 | 540.2
- C-H: Fc1[c]c(Cl)no1 + [H] | 520.0
- C-Cl: Fc1c[c]no1 + [Cl] | 407.7

**CCC1CCCC(c2ccccc2)N1**

- C-H: CCC1CCCC(c2[c]cccc2)N1 + [H] | 473.5
- C-H: CCC1CCCC(c2cc[c]cc2)N1 + [H] | 471.7
- C-H: CCC1CCCC(c2c[c]ccc2)N1 + [H] | 469.9
- C-H: CCC1CC[CH]C(c2ccccc2)N1 + [H] | 422.3
- C-H: [CH2]CC1CCCC(c2ccccc2)N1 + [H] | 421.3
- C-H: CCC1[CH]CCC(c2ccccc2)N1 + [H] | 420.7
- C-H: C[CH]C1CCCC(c2ccccc2)N1 + [H] | 414.5
- C-H: CCC1C[CH]CC(c2ccccc2)N1 + [H] | 414.0
- C-C: CCC1CCC[CH]N1 + [c]1ccccc1 | 404.7
- N-H: CCC1CCCC(c2ccccc2)[N]1 + [H] | 401.9
- C-H: CC[C]1CCCC(c2ccccc2)N1 + [H] | 383.2
- C-C: [CH3] + [CH2]C1CCCC(c2ccccc2)N1 | 376.2
- C-C: [CH2]C + [CH]1CCCC(c2ccccc2)N1 | 346.1
- C-H: CCC1CCC[C](c2ccccc2)N1 + [H] | 344.9